# Computed reaction enthalpies from bond strengths (gas phase, 298.15 K, bond dissociation enthalpies in kcal/mol, machine-learned potential, ±0.5 kcal/mol)

Fc1cnc(Cl)nc1 + N (ammonia) -> NCl + Fc1cncnc1; broken Cl-C in Fc1cnc(Cl)nc1 93.6, N-H in N (ammonia) 107.2; formed Cl-N in NCl 61.3, C-H in Fc1cncnc1 110.3; ΔH 200.8 - 171.6 = 29.2 kcal/mol

Fc1cnc(F)nc1 + C (methane) -> CF (fluoromethane) + Fc1cncnc1; broken F-C in Fc1cnc(F)nc1 129.2, C-H in C (methane) 104.7; formed F-C in CF (fluoromethane) 110.3, C-H in Fc1cncnc1 110.3; ΔH 233.9 - 220.6 = 13.3 kcal/mol